## Bonds broken and formed (computed, isolated molecules, 298.15 K, bond dissociation enthalpies in kcal/mol, machine-learned potential, ±0.5 kcal/mol)

NC(S)C(=O)NC[N+](=O)[O-] + Cl → NCl + O=C(CS)NC[N+](=O)[O-]: ΔH 29.4 kcal/mol
  broken: N-C in NC(S)C(=O)NC[N+](=O)[O-] 73.6, Cl-H in Cl 103.0
  formed: N-Cl in NCl 61.3, C-H in O=C(CS)NC[N+](=O)[O-] 85.9

NC(S)C(=O)NCc1cccs1 + C → CC(=O)NCc1cccs1 + NCS: ΔH 5.4 kcal/mol
  broken: C-C in NC(S)C(=O)NCc1cccs1 79.6, C-H in C 104.7
  formed: C-C in CC(=O)NCc1cccs1 88.7, C-H in NCS 90.2